Conformers, calculated (gas phase, atoms numbered as in the SMILES, hydrogens last, ±0.1 kcal/mol):

**O=CN1CCN(CO)CC1**

| conformer | shape | energy above the lowest (kcal/mol) |
| --- | --- | --- |
| 1 | O1-C2-N3-C4 2°; C5-N6-C7-O8 67°; N6-C7-O8-H18 -78° | 0.00 |
| 2 | O1-C2-N3-C4 -177°; C5-N6-C7-O8 -69°; N6-C7-O8-H18 -55° | 0.03 |
| 3 | O1-C2-N3-C4 -178°; C5-N6-C7-O8 63°; N6-C7-O8-H18 179° | 0.83 |
| 4 | O1-C2-N3-C4 -176°; C5-N6-C7-O8 -68°; N6-C7-O8-H18 -178° | 2.46 |
| 5 | O1-C2-N3-C4 1°; C5-N6-C7-O8 159°; N6-C7-O8-H18 -49° | 2.85 |

**O=CN1CCN(Cl)CC1**

| conformer | shape | energy above the lowest (kcal/mol) |
| --- | --- | --- |
| 1 | O1-C2-N3-C4 -177° | 0.00 |
| 2 | O1-C2-N3-C4 -178° | 1.33 |
| 3 | O1-C2-N3-C4 -176° | 7.42 |

**O=CN1CCN(S)CC1**

| conformer | shape | energy above the lowest (kcal/mol) |
| --- | --- | --- |
| 1 | O1-C2-N3-C4 177°; C5-N6-S7-H15 -65° | 0.00 |
| 2 | O1-C2-N3-C4 1°; C5-N6-S7-H15 -66° | 2.17 |
| 3 | O1-C2-N3-C4 -1°; C5-N6-S7-H15 116° | 2.56 |
| 4 | O1-C2-N3-C4 1°; C5-N6-S7-H15 117° | 3.49 |

**O=[N+]([O-])N1CCN(S)CC1**

| conformer | shape | energy above the lowest (kcal/mol) |
| --- | --- | --- |
| 1 | O1-N2-N4-C5 -24°; C6-N7-S8-H15 64° | 0.00 |
| 2 | O1-N2-N4-C5 -26°; C6-N7-S8-H15 -64° | 0.19 |
| 3 | O1-N2-N4-C5 24°; C6-N7-S8-H15 66° | 1.82 |
| 4 | O1-N2-N4-C5 24°; C6-N7-S8-H15 117° | 2.44 |
| 5 | O1-N2-N4-C5 -158°; C6-N7-S8-H15 -67° | 2.46 |

**O=[N+]([O-])N1CCN([N+](=O)[O-])CC1**

| conformer | shape | energy above the lowest (kcal/mol) |
| --- | --- | --- |
| 1 | O1-N2-N4-C5 -26°; C6-N7-N8-O9 158° | 0.00 |
| 2 | O1-N2-N4-C5 -157°; C6-N7-N8-O9 158° | 0.14 |
| 3 | O1-N2-N4-C5 25°; C6-N7-N8-O9 25° | 0.18 |
| 4 | O1-N2-N4-C5 -16°; C6-N7-N8-O9 167° | 4.25 |

**OCN1CCN(Br)CC1**

| conformer | shape | energy above the lowest (kcal/mol) |
| --- | --- | --- |
| 1 | H10-O1-C2-N3 55°; O1-C2-N3-C4 -169°; C2 on N3 equatorial; Br7 on N6 equatorial | 0.00 |
| 2 | H10-O1-C2-N3 -179°; O1-C2-N3-C4 64°; C2 on N3 equatorial; Br7 on N6 equatorial | 0.91 |
| 3 | H10-O1-C2-N3 -49°; O1-C2-N3-C4 161°; C2 on N3 axial; Br7 on N6 equatorial | 2.24 |
| 4 | H10-O1-C2-N3 -179°; O1-C2-N3-C4 -67°; C2 on N3 axial; Br7 on N6 equatorial | 2.62 |
| 5 | H10-O1-C2-N3 -153°; O1-C2-N3-C4 68°; C2 on N3 equatorial; Br7 on N6 equatorial | 2.87 |